Calculated tautomeric equilibria (gas phase, 298.15 K, machine-learned potential, ±3 kJ/mol)

| tautomer A | tautomer B | ΔH (A to B) (kJ/mol) | ΔG (A to B) (kJ/mol) | B at equilibrium (%) |
| --- | --- | --- | --- | --- |
| CC(=O)c1cc(O)cc(-c2ccccc2)c1 | C=C(O)C1=CC(c2ccccc2)=CC(=O)C1 | 115 | 114 | <1 |
| CC(=O)c1cc(O)cc(-c2ccccc2)c1 | C=C(O)c1cc(O)cc(-c2ccccc2)c1 | 53 | 54 | <1 |
| CC(=O)c1cc(O)cc(-c2ccccc2)c1 | CC(=O)C1=CC(c2ccccc2)=CC(=O)C1 | 72 | 68 | <1 |
| CC(=O)c1cc(O)cc(S(C)(=O)=O)c1 | CC(=O)C1=CC(S(C)(=O)=O)=CC(=O)C1 | 83 | 79 | <1 |
| CC(=O)c1cc(O)cc(S(C)(=O)=O)c1 | C=C(O)c1cc(O)cc(S(C)(=O)=O)c1 | 50 | 51 | <1 |
| CC(=O)c1cc(O)cc(S(C)(=O)=O)c1 | C=C(O)C1=CC(S(C)(=O)=O)=CC(=O)C1 | 124 | 123 | <1 |
| CC(=O)c1cc(S)cc(C(=O)O)c1 | C=C(O)c1cc(S)cc(C(=O)O)c1 | 51 | 52 | <1 |
| CC(=O)c1cc(S)cc(C(=O)O)c1 | C=C(O)C1=CC(C(=O)O)=CC(=S)C1 | 149 | 150 | <1 |
| CC(=O)c1cc(S)cc(C(=O)O)c1 | CC(=O)C1=CC(C(=O)O)=CC(=S)C1 | 103 | 102 | <1 |